Interaction energies (computed, isolated molecules, molecules kept rigid in the shapes that they have in contact, zero with the same shapes far apart, from a machine-learned potential, ±0.4 kJ/mol)

CO[C@@H](O)CF and fluoromethane, CF, H···F

distance (Å): energy (kJ/mol)
1.58: -9
1.78: -22
1.98: -25
2.18: -23
2.38: -20
2.68: -16
2.98: -12
3.48: -7
3.98: -5
4.98: -2
5.98: -1
7.98: 0

glyoxal, O=CC=O and cyclopentadiene, C1=CCC=C1, C···C

2.74: -9
2.94: -19
3.14: -22
3.34: -20
3.54: -18
3.84: -13
4.14: -10
4.64: -6
5.14: -3
6.14: -2
7.14: -1
9.14: 0

N#CCCP and aniline, Nc1ccccc1, P···C

3.44: -20
3.64: -34
3.84: -37
4.04: -35
4.24: -31
4.54: -25
4.84: -19
5.34: -12
5.84: -8
6.84: -4
7.84: -2
9.84: -1

O/C=C/O and hydrogen fluoride, F, O···H

1.29: -4
1.49: -34
1.69: -40
1.89: -37
2.09: -31
2.39: -23
2.69: -16
3.19: -9
3.69: -5
4.69: -2
5.69: -1
7.69: 0

C=CC[C@@H]1CO1 and acetamide, CC(N)=O, O···H

1.56: -11
1.76: -30
1.96: -34
2.16: -32
2.36: -28
2.66: -21
2.96: -16
3.46: -10
3.96: -6
4.96: -3
5.96: -1
7.96: -1

benzonitrile, N#Cc1ccccc1 and bromine, BrBr, N···Br

2.57: -7
2.77: -15
2.97: -17
3.17: -16
3.37: -14
3.67: -11
3.97: -8
4.47: -5
4.97: -3
5.97: -1
6.97: 0
8.97: 0